Geometry and vibrations, calculated (gas phase, Å, at the energy minimum)

C=C[C@@H](S/C=C/Oc1ccccc1)[S@@](C)=O, C12H14O2S2:

Vibrational wavenumbers, cm⁻¹: 24, 45, 57, 66, 78, 92, 98, 176, 188, 208, 221, 226, 252, 280, 292, 328, 347, 372, 422, 442, 490, 507, 531, 583, 595, 623, 688, 707, 715, 770, 783, 804, 825, 851, 906, 928, 950, 957, 960, 964, 989, 996, 1005, 1011, 1017, 1046, 1078, 1103, 1108, 1156, 1169, 1172, 1197, 1249, 1271, 1272, 1324, 1328, 1332, 1344, 1365, 1454, 1457, 1472, 1492, 1532, 1640, 1641, 1678, 1680, 3039, 3052, 3147, 3150, 3158, 3166, 3182, 3188, 3195, 3198, 3200, 3206, 3213, 3246
Zero-point energy: 146.2 kcal/mol
Entropy at 298.15 K (vibrations below 60 cm^-1 counted as 60): 552.8 J/(mol K)
Rotational constants (GHz): 0.797, 0.235, 0.213

30
C=C[C@@H](S/C=C/Oc1ccccc1)[S@@](C)=O C12H14O2S2
H 3.49 -1.29 -1.25
O -0.71 0.29 -2.04
H -2.38 1.61 -0.54
H -0.81 -1.04 -0.44
H -0.03 -0.01 -4.47
H 2.17 -0.82 -5.30
O 0.48 -0.60 1.70
C -1.69 0.78 2.61
H 0.55 1.95 1.45
S -0.18 -0.20 2.98
C -2.06 0.65 -0.16
C 0.52 -0.20 -2.42
S -2.76 0.05 1.33
C 1.50 -0.55 -1.49
H -0.08 3.69 1.57
H 1.32 -0.46 -0.43
C -1.02 -1.67 3.56
H -1.55 -1.45 4.48
C 2.97 -1.12 -3.33
C -1.36 2.21 2.33
H -2.27 0.70 3.53
H 3.93 -1.48 -3.68
C 0.75 -0.29 -3.79
H -1.69 -2.02 2.77
H -0.24 -2.41 3.75
C 2.72 -1.02 -1.97
C 1.98 -0.75 -4.24
C -0.23 2.63 1.75
C -1.18 -0.10 -0.83
H -2.14 2.91 2.59

C=C[C@@H](S/C=C/Oc1ccccc1)[S@](C)=O, C12H14O2S2:

Vibrational wavenumbers, cm⁻¹: 24, 43, 53, 71, 75, 85, 101, 170, 192, 203, 212, 219, 227, 294, 314, 334, 341, 365, 422, 436, 485, 501, 533, 545, 596, 622, 688, 707, 758, 770, 772, 804, 823, 851, 904, 927, 953, 957, 963, 968, 976, 989, 1005, 1017, 1017, 1046, 1096, 1104, 1107, 1158, 1172, 1185, 1198, 1236, 1250, 1272, 1324, 1326, 1329, 1347, 1366, 1448, 1453, 1470, 1492, 1532, 1640, 1641, 1677, 1683, 3045, 3058, 3139, 3153, 3159, 3162, 3183, 3189, 3190, 3196, 3200, 3207, 3214, 3251
Zero-point energy: 146.1 kcal/mol
Entropy at 298.15 K (vibrations below 60 cm^-1 counted as 60): 554.9 J/(mol K)
Rotational constants (GHz): 0.991, 0.204, 0.177

30
C=C[C@@H](S/C=C/Oc1ccccc1)[S@](C)=O C12H14O2S2
H -0.65 0.33 0.92
H 2.46 -0.85 2.22
C 2.65 -4.36 0.48
C -2.44 1.50 -0.42
H 3.42 -5.10 0.37
C -1.01 -1.65 0.27
H -1.64 -2.33 -0.28
C 3.29 -0.73 1.52
C -3.77 3.47 -0.74
O 1.60 0.56 -0.02
H 1.86 -4.55 1.20
C -2.62 4.20 -1.02
H -2.69 5.26 -1.26
H 3.47 -3.10 -0.97
S 2.60 -0.54 -0.12
C -1.38 3.57 -1.01
S 0.41 -2.30 1.09
C -1.30 -0.36 0.39
C -3.69 2.12 -0.44
H 3.84 0.18 1.71
H -0.32 1.72 -0.72
H 3.95 -1.59 1.54
C -1.28 2.21 -0.72
C 2.67 -3.25 -0.26
C 1.66 -2.14 -0.20
H -4.74 3.96 -0.75
O -2.44 0.15 -0.15
H 1.14 -2.04 -1.16
H -4.57 1.53 -0.21
H -0.49 4.13 -1.23

C=C[C@@H](S/C=C\Oc1ccccc1)[S@](C)=O, C12H14O2S2:

Vibrational wavenumbers, cm⁻¹: 23, 33, 46, 61, 65, 85, 114, 159, 173, 191, 202, 215, 238, 285, 325, 340, 400, 420, 433, 447, 489, 510, 542, 566, 620, 675, 687, 706, 726, 757, 766, 782, 797, 850, 867, 912, 927, 949, 953, 962, 982, 987, 1003, 1015, 1017, 1043, 1082, 1100, 1106, 1112, 1171, 1190, 1191, 1242, 1252, 1275, 1322, 1326, 1330, 1357, 1376, 1454, 1454, 1466, 1491, 1529, 1639, 1642, 1678, 1685, 3046, 3088, 3144, 3156, 3157, 3160, 3170, 3178, 3187, 3196, 3206, 3213, 3216, 3248
Zero-point energy: 146.1 kcal/mol
Entropy at 298.15 K (vibrations below 60 cm^-1 counted as 60): 554.1 J/(mol K)
Rotational constants (GHz): 0.701, 0.277, 0.260

30
C=C[C@@H](S/C=C\Oc1ccccc1)[S@](C)=O C12H14O2S2
O 0.29 1.57 -1.99
C 2.91 1.40 -2.21
C -3.78 -2.02 -0.19
C 1.62 0.16 -0.11
C -2.28 -0.13 -0.31
C -2.41 -1.46 1.72
H -3.78 -3.10 1.67
C -0.86 1.68 1.28
H 2.95 2.27 -1.55
C -3.36 -2.27 1.11
H -4.53 -2.65 -0.65
C 2.72 -0.85 0.00
H -1.82 0.68 -0.86
H 2.64 -1.68 -0.69
H 2.87 1.71 -3.25
H -3.55 -0.75 -1.91
S 1.37 0.55 -1.90
H 4.49 -1.59 0.84
H 3.87 -0.01 1.56
C -3.24 -0.95 -0.89
C 0.27 2.32 1.00
C -1.88 -0.39 1.00
H -2.07 -1.64 2.73
C 3.75 -0.80 0.85
H -1.82 2.18 1.25
H 0.22 3.37 0.80
H 0.67 -0.29 0.17
O -0.90 0.35 1.62
S 1.88 1.61 0.93
H 3.74 0.73 -2.03

C=C[C@@H](S/C=C/P(C)C)C(C)C, C10H19PS:

Vibrational wavenumbers, cm⁻¹: 19, 31, 52, 60, 63, 98, 158, 171, 181, 198, 216, 222, 243, 256, 266, 283, 295, 307, 344, 370, 396, 432, 534, 674, 686, 721, 767, 779, 800, 831, 832, 845, 888, 928, 934, 936, 940, 968, 973, 978, 1007, 1021, 1068, 1136, 1191, 1200, 1218, 1242, 1300, 1303, 1313, 1322, 1328, 1358, 1380, 1408, 1426, 1463, 1466, 1468, 1476, 1481, 1493, 1500, 1512, 1517, 1602, 1683, 3024, 3026, 3032, 3032, 3038, 3054, 3104, 3110, 3111, 3111, 3112, 3115, 3118, 3129, 3129, 3141, 3148, 3167, 3236
Zero-point energy: 166.5 kcal/mol
Entropy at 298.15 K (vibrations below 60 cm^-1 counted as 60): 549.6 J/(mol K)
Rotational constants (GHz): 1.536, 0.260, 0.249

31
C=C[C@@H](S/C=C/P(C)C)C(C)C C10H19PS
H -0.14 -3.92 -1.44
C -1.10 -3.53 -1.11
C 0.75 4.60 -1.46
H -0.11 -1.30 1.36
H 0.91 0.82 0.33
H 3.35 -1.79 0.23
H -1.80 -4.37 -1.10
C 1.28 -1.86 -0.14
H -0.20 5.69 1.19
H 2.25 -1.31 1.64
H -0.44 -3.54 2.29
S -0.95 -0.36 -0.66
H -0.23 4.75 -1.91
P 0.64 3.68 0.13
H 1.40 -2.18 -1.17
H -1.35 2.50 -0.89
C -0.03 1.04 -0.16
H -2.00 -2.61 0.59
H -1.14 -4.82 1.30
H 0.52 -4.29 1.01
C -0.63 4.72 0.95
C -0.41 2.30 -0.39
H -0.94 4.25 1.88
C -1.00 -2.92 0.28
C -0.48 -3.95 1.28
H 1.38 4.05 -2.16
H 1.21 5.57 -1.28
C -0.13 -1.66 0.33
C 2.35 -1.64 0.62
H -1.50 4.87 0.32
H -1.45 -2.81 -1.85